Computed electron affinities of radicals (isolated molecules, 298.15 K, from a machine-learned potential, ±3 kJ/mol):

radical	anion	electron affinity (kJ/mol)
c1noc([N]C2CC3CCSCC3C2)n1	c1noc([N-]C2CC3CCSCC3C2)n1	275.9